Calculated bonds broken and formed (isolated molecules, 298.15 K, bond dissociation enthalpies in kJ/mol, ±2 kJ/mol):

CN(Cc1ccccc1)N=O + chloromethane, CCl → methane, C + CN(Cc1ccc(Cl)cc1)N=O; broken H-C in CN(Cc1ccccc1)N=O 472.9, C-Cl in chloromethane, CCl 349.7; formed H-C in methane, C 438.0, C-Cl in CN(Cc1ccc(Cl)cc1)N=O 405.4; ΔH 822.6 - 843.4 = -20.8 kJ/mol

C[Si](C)(C)C(=O)CC(=O)F + hydrogen, [H][H] → O=CF + CC(=O)[Si](C)(C)C; broken C-C in C[Si](C)(C)C(=O)CC(=O)F 367.9, H-H in hydrogen, [H][H] 435.4; formed C-H in O=CF 423.3, C-H in CC(=O)[Si](C)(C)C 395.0; ΔH 803.3 - 818.3 = -15.0 kJ/mol